Relaxed molecules: calculated positions (Å); atoms in no particular order

atom x y z
H1 -0.398 3.005 1.097
C2 -1.596 0.133 -0.529
C3 1.960 -0.187 0.342
O4 -1.940 1.140 0.064
O5 -0.245 -2.552 -0.954
C6 0.322 -1.542 -0.602
Si7 0.253 1.742 1.457
H8 1.511 2.064 2.162
H9 2.046 -2.303 0.310
N10 1.507 -1.484 0.076
H11 -2.081 -1.695 -1.275
C12 0.868 0.768 -0.076
O13 3.033 0.057 0.822
H14 1.327 1.527 -0.710
C15 -0.125 -0.106 -0.851
H16 -0.553 0.885 2.341
H17 -0.027 0.050 -1.928
N18 -2.448 -0.797 -1.000
H19 -3.415 -0.705 -0.747

SMILES: NC(=O)[C@@H]1C(=O)NC(=O)[C@@H]1[SiH3]

---

atom x y z
Si1 -1.587 2.202 1.008
H2 0.966 0.768 0.263
C3 0.140 -0.403 -1.800
O4 0.774 2.944 2.569
H5 1.718 2.856 2.733
H6 -0.641 0.158 -2.294
H7 -1.332 -0.471 1.544
B8 0.363 2.123 1.562
C9 -0.204 -1.302 -0.787
H10 3.509 -0.799 -1.811
C11 2.145 -1.837 -0.518
H12 2.919 -2.395 -0.014
H13 0.562 -2.713 0.635
C14 -2.022 -0.411 0.693
H15 -1.858 3.359 0.133
O16 1.293 1.316 0.983
H17 -1.788 -2.443 0.085
C18 0.814 -2.014 -0.152
H19 -3.030 -0.612 1.065
H20 1.719 0.476 -2.953
C21 1.470 -0.224 -2.168
H22 -2.474 2.289 2.193
C23 -1.633 -1.452 -0.346
H24 -2.307 -1.350 -1.197
O25 -1.988 0.876 0.104
C26 2.476 -0.941 -1.527

SMILES: OB(O)[SiH2]OCCc1ccccc1